Bonds broken and formed (computed, isolated molecules, 298.15 K, bond dissociation enthalpies in kcal/mol, ±0.5 kcal/mol):

Cc1cc(C(N)=O)no1 + methane, C → CC(=O)c1cc(C)on1 + ammonia, N: ΔH 12.3 kcal/mol
  broken: C-N in Cc1cc(C(N)=O)no1 103.7, C-H in methane, C 104.7
  formed: C-C in CC(=O)c1cc(C)on1 88.9, N-H in ammonia, N 107.2